Distorted molecules, computed positions (Å) and forces (eV/Å, ±0.009). Atoms in the order of the SMILES, hydrogens last

# C=CCCO/C=C\B(O)O

Energy above the relaxed shape: 4.130 eV

Positions:
C1 1.578 2.539 1.453
C2 1.175 1.640 0.781
C3 1.800 0.311 0.829
C4 0.821 -0.928 1.248
O5 -0.379 -1.003 0.494
C6 -0.247 -1.636 -0.632
C7 -1.132 -1.436 -1.628
B8 -2.193 -0.571 -1.688
O9 -2.928 -0.483 -2.833
O10 -2.629 0.186 -0.539
H11 1.026 3.594 1.303
H12 2.449 2.545 2.086
H13 0.166 1.738 0.176
H14 2.678 0.263 1.281
H15 2.053 -0.237 -0.150
H16 1.353 -1.825 1.287
H17 0.377 -0.570 2.293
H18 0.840 -2.128 -0.684
H19 -0.847 -1.944 -2.677
H20 -3.848 0.180 -2.811
H21 -1.908 -0.037 0.098

Forces:
C1 2.142 12.291 5.407
C2 -6.044 -9.099 -7.264
C3 -4.339 -4.333 -4.368
C4 -1.502 5.225 4.090
O5 0.497 0.695 2.086
C6 2.622 -0.913 -2.672
C7 6.710 -5.899 -2.930
B8 -6.825 5.193 1.677
O9 -4.081 2.798 -0.611
O10 1.796 -1.253 -0.977
H11 1.417 -2.306 0.860
H12 0.138 -0.105 0.084
H13 2.279 -0.252 1.022
H14 3.571 -0.089 2.765
H15 -0.086 1.925 0.241
H16 0.613 -1.498 0.027
H17 1.178 -1.401 -1.750
H18 -2.727 0.442 -0.482
H19 -0.581 0.869 2.629
H20 4.401 -2.912 0.355
H21 -1.180 0.621 -0.185

# Nc1ccc([C@@H]2C=C[C@@H](F)C=C2)cc1

Energy above the relaxed shape: 6.495 eV

Positions:
N1 -0.300 0.390 4.514
C2 -0.194 0.103 3.391
C3 -0.270 1.002 2.227
C4 -0.291 0.648 0.899
C5 0.146 -0.521 0.406
C6 0.318 -0.807 -1.029
C7 1.254 0.073 -1.654
C8 0.940 0.852 -2.917
C9 -0.293 0.878 -3.305
F10 -0.194 0.668 -4.725
C11 -1.285 0.022 -2.789
C12 -1.113 -0.761 -1.756
C13 0.463 -1.408 1.323
C14 0.333 -1.205 2.739
H15 0.165 -0.226 5.067
H16 -0.224 1.427 4.675
H17 -0.823 1.959 2.503
H18 -0.522 1.345 0.006
H19 0.601 -1.962 -1.258
H20 2.319 0.129 -1.321
H21 1.827 1.439 -3.057
H22 -0.629 1.916 -3.478
H23 -2.243 -0.057 -3.237
H24 -1.890 -1.495 -1.425
H25 0.819 -2.474 1.056
H26 0.540 -1.822 3.441

Forces:
N1 -2.088 6.673 12.065
C2 3.548 -5.590 -21.691
C3 -3.097 1.572 2.925
C4 -0.379 3.276 -2.273
C5 0.253 -0.717 -1.226
C6 -3.031 -3.247 -1.524
C7 1.102 3.161 -5.533
C8 9.776 -4.014 10.476
C9 -5.910 4.018 -5.784
F10 -0.361 -1.139 -1.636
C11 -1.794 -1.382 0.817
C12 1.898 -1.437 1.935
C13 1.338 -5.023 4.729
C14 -2.593 6.502 -2.666
H15 1.252 -1.414 3.058
H16 -0.263 -1.733 0.643
H17 1.100 -0.676 -0.564
H18 0.044 -0.244 2.155
H19 -0.196 2.436 0.985
H20 -1.157 -0.067 -0.028
H21 -0.467 0.689 -1.304
H22 -0.469 0.098 1.237
H23 -0.555 0.490 -0.812
H24 0.856 0.913 -0.135
H25 -0.452 1.845 0.295
H26 1.647 -4.989 3.858

# O=C[C@H]1C=CCC[C@H]1OC(F)(F)F

Energy above the relaxed shape: 0.486 eV

Positions:
O1 -3.241 0.641 0.408
C2 -2.420 0.235 -0.278
C3 -1.023 0.740 -0.500
C4 -0.629 1.726 0.621
C5 0.613 1.800 1.099
C6 1.693 0.951 0.651
C7 1.409 0.247 -0.651
C8 0.007 -0.351 -0.659
O9 -0.141 -1.251 0.450
C10 -0.018 -2.535 0.204
F11 1.172 -2.821 -0.362
F12 -0.095 -3.228 1.330
F13 -0.968 -2.974 -0.676
H14 -2.615 -0.705 -0.969
H15 -1.057 1.300 -1.461
H16 -1.408 2.339 0.980
H17 0.783 2.468 1.924
H18 1.924 0.164 1.417
H19 2.626 1.554 0.564
H20 2.128 -0.543 -0.920
H21 1.448 0.967 -1.524
H22 -0.214 -0.869 -1.620

Forces:
O1 -3.496 2.232 3.301
C2 3.143 -4.135 -4.627
C3 0.469 1.954 1.078
C4 0.549 -1.046 -1.283
C5 -1.591 0.511 0.498
C6 2.358 -1.054 0.278
C7 -0.086 0.141 -1.828
C8 -0.167 -0.006 -1.106
O9 -0.379 0.500 0.681
C10 0.176 -0.803 -0.853
F11 -0.207 -0.165 -0.047
F12 -0.309 0.242 -0.387
F13 0.599 0.004 0.778
H14 0.091 1.117 0.853
H15 -0.052 -0.318 0.365
H16 -0.707 0.602 0.440
H17 0.213 0.225 0.163
H18 -0.189 0.692 -0.405
H19 -0.497 -0.455 -0.009
H20 -0.128 0.328 0.453
H21 -0.107 -0.558 0.940
H22 0.318 -0.009 0.714